# Bonds broken and formed (calculated, isolated molecules, 298.15 K, bond dissociation enthalpies in kJ/mol, from a machine-learned potential, ±2 kJ/mol)

Cc1cocc1C + CCl -> CCc1cocc1C + Cl
Broken: C-H in Cc1cocc1C 377, C-Cl in CCl 350
Formed: C-C in CCc1cocc1C 325, H-Cl in Cl 431
ΔH = 727 - 756 = -29 kJ/mol

Cc1cocc1C(C)C + OO -> O + CC(C)c1cocc1CO
Broken: H-C in Cc1cocc1C(C)C 374, O-O in OO 210
Formed: H-O in O 496, C-O in CC(C)c1cocc1CO 344
ΔH = 584 - 840 = -256 kJ/mol

Cc1cocc1C(N)=O + CCl -> CC(=O)c1cocc1C + NCl
Broken: C-N in Cc1cocc1C(N)=O 406, C-Cl in CCl 350
Formed: C-C in CC(=O)c1cocc1C 355, N-Cl in NCl 256
ΔH = 756 - 611 = 145 kJ/mol